# Enthalpies of homolysis, calculated (gas phase, 298.15 K, from a machine-learned potential, ±3 kJ/mol)

## C(#Cc1cnncn1)c1ccccc1

| bond | radicals formed | enthalpy of homolysis (kJ/mol) |
| --- | --- | --- |
| C-C | [C]#Cc1cnncn1 + [c]1ccccc1 | 596 |
| C-C | [C]#Cc1ccccc1 + [c]1cnncn1 | 543 |
| C-H | C(#Cc1cnncn1)c1[c]cccc1 + [H] | 478 |
| C-H | C(#Cc1cnncn1)c1c[c]ccc1 + [H] | 473 |
| C-H | C(#Cc1cnncn1)c1cc[c]cc1 + [H] | 473 |
| C-H | C(#Cc1cnn[c]n1)c1ccccc1 + [H] | 460 |
| C-H | C(#Cc1[c]nncn1)c1ccccc1 + [H] | 457 |

## COc1c[nH]c(C=Cc2ccccc2)c1

| bond | radicals formed | enthalpy of homolysis (kJ/mol) |
| --- | --- | --- |
| C-C | COc1c[c][nH]c1 + [CH]=Cc1ccccc1 | 528 |
| C-H | COc1[c]c(C=Cc2ccccc2)[nH]c1 + [H] | 504 |
| C-C | [CH]=Cc1cc(OC)c[nH]1 + [c]1ccccc1 | 489 |
| C-H | COc1[c][nH]c(C=Cc2ccccc2)c1 + [H] | 475 |
| C-H | COc1c[nH]c(C=Cc2cc[c]cc2)c1 + [H] | 473 |
| C-H | COc1c[nH]c(C=Cc2c[c]ccc2)c1 + [H] | 470 |
| C-H | COc1c[nH]c(C=Cc2[c]cccc2)c1 + [H] | 468 |
| C-O | C[O] + [c]1c[nH]c(C=Cc2ccccc2)c1 | 437 |
| C-H | COc1c[nH]c(C=[C]c2ccccc2)c1 + [H] | 434 |
| C-H | COc1c[nH]c([C]=Cc2ccccc2)c1 + [H] | 432 |
| C-H | [CH2]Oc1c[nH]c(C=Cc2ccccc2)c1 + [H] | 407 |
| N-H | COC1=C[N]C(C=Cc2ccccc2)=C1 + [H] | 334 |
| C-O | [CH3] + [O]c1c[nH]c(C=Cc2ccccc2)c1 | 239 |

## C[Si](C)(C)CCOc1scc(Oc2cccnc2)c1F

| bond | radicals formed | enthalpy of homolysis (kJ/mol) |
| --- | --- | --- |
| C-F | C[Si](C)(C)CCOc1[c]c(Oc2cccnc2)cs1 + [F] | 503 |
| C-H | C[Si](C)(C)CCOc1s[c]c(Oc2cccnc2)c1F + [H] | 483 |
| C-H | C[Si](C)(C)CCOc1scc(Oc2c[c]cnc2)c1F + [H] | 473 |
| C-H | C[Si](C)(C)CCOc1scc(Oc2[c]ccnc2)c1F + [H] | 472 |
| C-H | C[Si](C)(C)CCOc1scc(Oc2cc[c]nc2)c1F + [H] | 452 |
| C-H | C[Si](C)(C)CCOc1scc(Oc2[c]nccc2)c1F + [H] | 445 |
| C-O | C[Si](C)(C)CC[O] + Fc1[c]scc1Oc1cccnc1 | 430 |
| C-H | [CH2][Si](C)(C)CCOc1scc(Oc2cccnc2)c1F + [H] | 425 |
| C-H | C[Si](C)(C)[CH]COc1scc(Oc2cccnc2)c1F + [H] | 404 |
| C-H | C[Si](C)(C)C[CH]Oc1scc(Oc2cccnc2)c1F + [H] | 395 |
| C-Si | [CH3] + C[Si](C)CCOc1scc(Oc2cccnc2)c1F | 390 |
| C-Si | C[Si](C)C + [CH2]COc1scc(Oc2cccnc2)c1F | 386 |
| C-C | [CH2][Si](C)(C)C + [CH2]Oc1scc(Oc2cccnc2)c1F | 364 |
| C-O | C[Si](C)(C)CCOc1sc[c]c1F + [O]c1cccnc1 | 338 |
| C-O | C[Si](C)(C)CCOc1scc([O])c1F + [c]1cccnc1 | 300 |
| C-O | [CH2]C[Si](C)(C)C + [O]c1scc(Oc2cccnc2)c1F | 207 |